# Bond dissociation enthalpy by substituent, calculated (isolated molecules, 298.15 K, ±0.5 kcal/mol)

{"substituent": "hydroxymethyl", "molecule": "CN(C)c1cnc(CO)cn1", "product": "CN(C)c1cnc(CO)[c]n1 + [H]", "bond_dissociation_enthalpy_kcal_per_mol": 106.4}
{"substituent": "methyl", "molecule": "Cc1cnc(N(C)C)cn1", "product": "Cc1[c]nc(N(C)C)cn1 + [H]", "bond_dissociation_enthalpy_kcal_per_mol": 106.4}
{"substituent": "isopropyl", "molecule": "CC(C)c1cnc(N(C)C)cn1", "product": "CC(C)c1[c]nc(N(C)C)cn1 + [H]", "bond_dissociation_enthalpy_kcal_per_mol": 106.5}
{"substituent": "mercapto", "molecule": "CN(C)c1cnc(S)cn1", "product": "CN(C)c1cnc(S)[c]n1 + [H]", "bond_dissociation_enthalpy_kcal_per_mol": 106.8}
{"substituent": "acetoxy", "molecule": "CC(=O)Oc1cnc(N(C)C)cn1", "product": "CC(=O)Oc1[c]nc(N(C)C)cn1 + [H]", "bond_dissociation_enthalpy_kcal_per_mol": 107.6}
{"substituent": "fluoro", "molecule": "CN(C)c1cnc(F)cn1", "product": "CN(C)c1cnc(F)[c]n1 + [H]", "bond_dissociation_enthalpy_kcal_per_mol": 107.7}
{"substituent": "cyano", "molecule": "CN(C)c1cnc(C#N)cn1", "product": "CN(C)c1cnc(C#N)[c]n1 + [H]", "bond_dissociation_enthalpy_kcal_per_mol": 107.8}
{"substituent": "carbamoyl", "molecule": "CN(C)c1cnc(C(N)=O)cn1", "product": "CN(C)c1cnc(C(N)=O)[c]n1 + [H]", "bond_dissociation_enthalpy_kcal_per_mol": 109.1}

{"substituent": "cyclopropyl", "molecule": "CS(=O)(=O)COC(=O)c1cccc(C2CC2)c1", "product": "[CH2]S(C)(=O)=O + [O]C(=O)c1cccc(C2CC2)c1", "bond_dissociation_enthalpy_kcal_per_mol": 87.7}
{"substituent": "ethyl", "molecule": "CCc1cccc(C(=O)OCS(C)(=O)=O)c1", "product": "CCc1cccc(C([O])=O)c1 + [CH2]S(C)(=O)=O", "bond_dissociation_enthalpy_kcal_per_mol": 87.8}
{"substituent": "methoxy", "molecule": "COc1cccc(C(=O)OCS(C)(=O)=O)c1", "product": "COc1cccc(C([O])=O)c1 + [CH2]S(C)(=O)=O", "bond_dissociation_enthalpy_kcal_per_mol": 87.9}
{"substituent": "carboxy", "molecule": "CS(=O)(=O)COC(=O)c1cccc(C(=O)O)c1", "product": "[CH2]S(C)(=O)=O + [O]C(=O)c1cccc(C(=O)O)c1", "bond_dissociation_enthalpy_kcal_per_mol": 88.0}
{"substituent": "acetoxy", "molecule": "CC(=O)Oc1cccc(C(=O)OCS(C)(=O)=O)c1", "product": "CC(=O)Oc1cccc(C([O])=O)c1 + [CH2]S(C)(=O)=O", "bond_dissociation_enthalpy_kcal_per_mol": 88.0}
{"substituent": "chloro", "molecule": "CS(=O)(=O)COC(=O)c1cccc(Cl)c1", "product": "[CH2]S(C)(=O)=O + [O]C(=O)c1cccc(Cl)c1", "bond_dissociation_enthalpy_kcal_per_mol": 88.1}
{"substituent": "carbamoyl", "molecule": "CS(=O)(=O)COC(=O)c1cccc(C(N)=O)c1", "product": "[CH2]S(C)(=O)=O + NC(=O)c1cccc(C([O])=O)c1", "bond_dissociation_enthalpy_kcal_per_mol": 88.4}
{"substituent": "methylsulfonyl", "molecule": "CS(=O)(=O)COC(=O)c1cccc(S(C)(=O)=O)c1", "product": "[CH2]S(C)(=O)=O + CS(=O)(=O)c1cccc(C([O])=O)c1", "bond_dissociation_enthalpy_kcal_per_mol": 88.4}

{"substituent": "tert-butyl", "molecule": "CC(C)(C)c1cccc(C2CC2)c1", "product": "CC(C)(C)c1c[c]cc(C2CC2)c1 + [H]", "bond_dissociation_enthalpy_kcal_per_mol": 112.2}
{"substituent": "methoxy", "molecule": "COc1cccc(C2CC2)c1", "product": "COc1c[c]cc(C2CC2)c1 + [H]", "bond_dissociation_enthalpy_kcal_per_mol": 112.2}
{"substituent": "isopropyl", "molecule": "CC(C)c1cccc(C2CC2)c1", "product": "CC(C)c1c[c]cc(C2CC2)c1 + [H]", "bond_dissociation_enthalpy_kcal_per_mol": 112.2}
{"substituent": "cyclobutyl", "molecule": "c1cc(C2CCC2)cc(C2CC2)c1", "product": "[c]1cc(C2CCC2)cc(C2CC2)c1 + [H]", "bond_dissociation_enthalpy_kcal_per_mol": 112.3}
{"substituent": "bromo", "molecule": "Brc1cccc(C2CC2)c1", "product": "Brc1c[c]cc(C2CC2)c1 + [H]", "bond_dissociation_enthalpy_kcal_per_mol": 112.6}
{"substituent": "carboxy", "molecule": "O=C(O)c1cccc(C2CC2)c1", "product": "O=C(O)c1c[c]cc(C2CC2)c1 + [H]", "bond_dissociation_enthalpy_kcal_per_mol": 112.9}
{"substituent": "trifluoromethyl", "molecule": "FC(F)(F)c1cccc(C2CC2)c1", "product": "FC(F)(F)c1c[c]cc(C2CC2)c1 + [H]", "bond_dissociation_enthalpy_kcal_per_mol": 113.1}
{"substituent": "cyano", "molecule": "N#Cc1cccc(C2CC2)c1", "product": "N#Cc1c[c]cc(C2CC2)c1 + [H]", "bond_dissociation_enthalpy_kcal_per_mol": 113.2}